# Geometry, computed (gas phase, Å, at the energy minimum)

## NC/C=C(/O)CC1CCC1, C8H15NO

Rotational constants (GHz): 1.994, 0.716, 0.598

25
C8H15NO
N 3.379 1.004 -1.411
C 2.360 0.622 -0.428
C 1.874 -0.760 -0.718
C 0.610 -1.121 -0.963
O 0.257 -2.425 -1.209
C -0.606 -0.254 -0.971
C -1.439 -0.436 0.287
C -2.669 0.474 0.497
C -2.322 0.510 2.002
C -0.883 0.090 1.629
H 2.962 1.053 -2.331
H 3.746 1.922 -1.200
H 2.839 0.641 0.553
H 1.517 1.317 -0.379
H 2.645 -1.525 -0.750
H 1.044 -2.972 -1.141
H -0.324 0.794 -1.067
H -1.204 -0.518 -1.846
H -1.728 -1.483 0.391
H -3.645 0.095 0.200
H -2.508 1.449 0.034
H -2.457 1.449 2.534
H -2.836 -0.282 2.543
H -0.250 0.964 1.464
H -0.361 -0.609 2.279

## O=C1C=CC=C[C@H]1c1ccc(C(F)(F)F)cc1, C13H9F3O

Rotational constants (GHz): 1.171, 0.225, 0.214

26
C13H9F3O
O 0.030 -2.988 -0.805
C -0.023 -1.979 -1.481
C -1.031 -1.793 -2.530
C -0.918 -0.786 -3.417
C 0.172 0.180 -3.358
C 1.057 0.158 -2.353
C 0.968 -0.836 -1.237
C 0.584 -0.176 0.079
C 1.095 -0.675 1.275
C 0.717 -0.119 2.491
C -0.186 0.936 2.513
C -0.587 1.577 3.807
F -0.038 2.794 3.946
F -1.914 1.747 3.884
F -0.215 0.857 4.868
C -0.711 1.436 1.326
C -0.326 0.880 0.114
H -1.819 -2.529 -2.587
H -1.644 -0.688 -4.213
H 0.250 0.919 -4.142
H 1.853 0.889 -2.301
H 1.940 -1.311 -1.090
H 1.782 -1.509 1.254
H 1.119 -0.507 3.415
H -1.419 2.253 1.350
H -0.734 1.269 -0.809

## O=[N+]([O-])c1ccc(/N=C/C=C/B(O)O)cc1, C9H9BN2O4

Rotational constants (GHz): 2.320, 0.140, 0.133

25
C9H9BN2O4
O 2.602 -3.444 -3.912
N 2.576 -2.227 -4.026
O 3.178 -1.595 -4.882
C 1.768 -1.471 -3.065
C 1.718 -0.088 -3.172
C 0.944 0.621 -2.269
C 0.256 -0.047 -1.253
N -0.517 0.722 -0.366
C -0.461 0.440 0.880
C -1.270 1.164 1.846
C -1.252 0.884 3.160
B -2.122 1.609 4.237
O -2.132 1.084 5.489
O -2.869 2.725 3.995
C 0.309 -1.442 -1.178
C 1.069 -2.162 -2.088
H 2.269 0.406 -3.956
H 0.868 1.696 -2.329
H 0.200 -0.340 1.270
H -1.902 1.939 1.424
H -0.599 0.080 3.489
H -2.692 1.585 6.086
H -2.799 3.059 3.101
H -0.266 -1.961 -0.425
H 1.123 -3.239 -2.055

## O=[N+]([O-])c1ccc(/N=C/C=C\B(O)O)cc1, C9H9BN2O4

Rotational constants (GHz): 1.462, 0.179, 0.164

25
C9H9BN2O4
O -2.513 2.599 -4.020
N -3.168 2.155 -3.088
O -4.351 2.395 -2.894
C -2.487 1.276 -2.135
C -3.206 0.762 -1.064
C -2.560 -0.077 -0.172
C -1.203 -0.371 -0.334
N -0.604 -1.232 0.601
C 0.578 -0.943 1.006
C 1.242 -1.843 1.938
C 2.491 -1.683 2.419
B 3.513 -0.540 2.112
O 3.228 0.454 1.225
O 4.735 -0.502 2.721
C -0.507 0.147 -1.431
C -1.150 0.975 -2.339
H -4.248 1.015 -0.951
H -3.089 -0.509 0.664
H 1.102 -0.043 0.689
H 0.642 -2.696 2.235
H 2.821 -2.457 3.106
H 3.957 1.075 1.152
H 4.885 -1.220 3.335
H 0.530 -0.119 -1.581
H -0.636 1.383 -3.195

## N#COCc1ncno1, C4H3N3O2

Rotational constants (GHz): 3.617, 1.162, 1.073

12
C4H3N3O2
N -2.494 0.385 -1.851
C -1.643 1.023 -1.389
O -0.691 1.755 -0.903
C -0.224 1.327 0.399
C 0.395 -0.022 0.339
N 0.001 -1.091 0.953
C 0.940 -2.003 0.531
N 1.840 -1.534 -0.282
O 1.482 -0.190 -0.415
H -1.053 1.303 1.101
H 0.501 2.082 0.683
H 0.945 -3.035 0.834